Conformers of CO[C@]1([C@@H](O)c2c(C(=O)O)ccc3nncnc23)CCC[C@@H](Cl)C1, calculated (isolated molecules, atoms numbered as in the SMILES, hydrogens last, machine-learned potential, ±0.1 kcal/mol):

conformer	shape	relative energy (kcal/mol)
1	C1-O2-C3-C4 50°; O2-C3-C4-O5 47°; C3-C4-O5-H29 79°; C3-C4-C6-C7 -78°; C6-C7-C8-O9 -38°; O2 on C3 axial; C4 on C3 equatorial; Cl23 on C22 equatorial; hydrogen bond O5-H···O9 1.78 Å	0.00
2	C1-O2-C3-C4 52°; O2-C3-C4-O5 46°; C3-C4-O5-H29 77°; C3-C4-C6-C7 91°; C6-C7-C8-O9 -137°; O2 on C3 axial; C4 on C3 equatorial; Cl23 on C22 equatorial; hydrogen bond O5-H···N17 1.92 Å	0.12
3	C1-O2-C3-C4 -63°; O2-C3-C4-O5 83°; C3-C4-O5-H29 79°; C3-C4-C6-C7 93°; C6-C7-C8-O9 -134°; O2 on C3 axial; C4 on C3 equatorial; Cl23 on C22 equatorial; hydrogen bond O5-H···N17 1.94 Å	0.61
4	C1-O2-C3-C4 71°; O2-C3-C4-O5 50°; C3-C4-O5-H29 -32°; C3-C4-C6-C7 -100°; C6-C7-C8-O9 -104°; O2 on C3 axial; C4 on C3 equatorial; Cl23 on C22 equatorial; hydrogen bond O5-H···O2 2.07 Å	0.71
5	C1-O2-C3-C4 85°; O2-C3-C4-O5 -64°; C3-C4-O5-H29 79°; C3-C4-C6-C7 100°; C6-C7-C8-O9 159°; O2 on C3 axial; C4 on C3 equatorial; Cl23 on C22 equatorial; hydrogen bond O5-H···N17 1.88 Å	1.43